# Vibrations, calculated (gas phase, harmonic)

## O=C(O)c1cc(=O)c2ccccc2o1, C10H6O4

Vibrational wavenumbers, cm⁻¹: 47, 76, 135, 157, 168, 261, 288, 328, 406, 428, 487, 510, 519, 539, 586, 604, 620, 687, 691, 753, 771, 786, 800, 868, 887, 898, 955, 986, 1010, 1042, 1103, 1110, 1148, 1168, 1190, 1252, 1271, 1321, 1357, 1378, 1449, 1505, 1514, 1622, 1660, 1668, 1724, 1825, 3194, 3205, 3215, 3220, 3246, 3780
Zero-point energy: 89.2 kcal/mol
Entropy at 298.15 K (vibrations below 60 cm^-1 counted as 60): 428.5 J/(mol K)
Rotational constants (GHz): 1.380, 0.508, 0.371

## O=C(O)CC1=NNCC1, C5H8N2O2

Vibrational wavenumbers, cm⁻¹: 43, 68, 112, 214, 308, 334, 376, 506, 528, 616, 635, 658, 750, 800, 864, 887, 917, 959, 970, 1047, 1068, 1083, 1160, 1195, 1197, 1242, 1270, 1312, 1358, 1373, 1420, 1443, 1456, 1481, 1517, 1676, 1818, 3013, 3030, 3045, 3115, 3126, 3139, 3571, 3772
Zero-point energy: 86.5 kcal/mol
Entropy at 298.15 K (vibrations below 60 cm^-1 counted as 60): 381.1 J/(mol K)
Rotational constants (GHz): 4.290, 0.936, 0.852

## O=C(N[C@@H]1CO[C@@H]2CCC[C@@H](C(F)F)[C@H]12)c1cnsn1, C12H15F2N3O2S

Vibrational wavenumbers, cm⁻¹: 18, 26, 32, 65, 68, 74, 116, 135, 164, 179, 192, 217, 251, 276, 284, 335, 341, 392, 445, 460, 475, 527, 540, 543, 573, 612, 637, 669, 686, 711, 743, 790, 806, 825, 834, 867, 868, 878, 894, 919, 922, 937, 990, 994, 1014, 1025, 1074, 1079, 1098, 1105, 1118, 1144, 1149, 1158, 1176, 1204, 1210, 1227, 1246, 1251, 1267, 1275, 1307, 1316, 1338, 1344, 1355, 1376, 1379, 1387, 1395, 1397, 1407, 1413, 1416, 1430, 1440, 1480, 1498, 1506, 1507, 1532, 1572, 1743, 2989, 3007, 3025, 3038, 3044, 3047, 3070, 3080, 3090, 3091, 3096, 3105, 3140, 3249, 3607
Zero-point energy: 173.5 kcal/mol
Entropy at 298.15 K (vibrations below 60 cm^-1 counted as 60): 570.6 J/(mol K)
Rotational constants (GHz): 0.589, 0.175, 0.156

## O=C(N[C@@H]1CO[C@@H]2CCC[C@H](C(F)F)[C@@H]12)c1cnsn1, C12H15F2N3O2S

Vibrational wavenumbers, cm⁻¹: 24, 32, 40, 69, 75, 92, 115, 138, 164, 186, 200, 204, 231, 300, 310, 320, 359, 415, 449, 470, 482, 507, 518, 534, 551, 560, 593, 629, 689, 708, 722, 790, 805, 829, 863, 865, 880, 892, 905, 922, 944, 976, 989, 1005, 1019, 1055, 1069, 1084, 1093, 1121, 1128, 1140, 1155, 1174, 1178, 1194, 1203, 1228, 1242, 1254, 1277, 1287, 1294, 1316, 1340, 1347, 1351, 1361, 1378, 1381, 1389, 1390, 1404, 1416, 1420, 1435, 1439, 1496, 1497, 1507, 1508, 1512, 1574, 1730, 2924, 3026, 3028, 3031, 3038, 3045, 3048, 3061, 3079, 3093, 3095, 3103, 3140, 3246, 3606
Zero-point energy: 173.4 kcal/mol
Entropy at 298.15 K (vibrations below 60 cm^-1 counted as 60): 567.5 J/(mol K)
Rotational constants (GHz): 0.608, 0.174, 0.150